# Enthalpies of isomers, computed (isolated molecules, 298.15 K)

## C6H7F2N3O2 (±0.6 kcal/mol)

| isomer | enthalpy above the lowest of these (kcal/mol) |
| --- | --- |
| O=C(NCNC(F)F)c1cnoc1 | 25.5 |
| COC(=O)n1cnnc1CC(F)F | 8.2 |
| CC(=O)Oc1cnc(N)n1C(F)F | 0.0 |

## C13H24N2O2 (±0.3 kcal/mol)

| isomer | enthalpy above the lowest of these (kcal/mol) |
| --- | --- |
| CC[C@H]1C[C@]2([C@@H](C)CN)[C@@H]1CC[C@]2(O)/C=N\O | 26.9 |
| CC[C@H]1C[C@]2([C@@H](C)CN)[C@@H]1CC[C@@]2(O)/C=N/O | 26.7 |
| CC[C@H]1C[C@@]2([C@H](C)CN)[C@@H]1CC[C@@]2(O)/C=N/O | 0.4 |
| CC[C@H]1C[C@]2([C@H](C)CN)[C@H]1CC[C@@]2(O)/C=N/O | 0.0 |

## C14H22N6O2S (±0.3 kcal/mol)

| isomer | enthalpy above the lowest of these (kcal/mol) |
| --- | --- |
| N[C@H]1C[C@H]2NCSC[C@]2(CNc2cc(/C=N\O)c(CO)nn2)C1 | 5.5 |
| N[C@H]1C[C@H]2NCSC[C@@]2(CNc2cc(/C=N\O)c(CO)nn2)C1 | 4.0 |
| N[C@H]1C[C@H]2NCSC[C@@]2(CNc2cc(/C=N/O)c(CO)nn2)C1 | 2.8 |
| N[C@H]1C[C@@H]2NCSC[C@]2(CNc2cc(/C=N/O)c(CO)nn2)C1 | 0.0 |

## C8H12O3S2 (±0.2 kcal/mol)

| isomer | enthalpy above the lowest of these (kcal/mol) |
| --- | --- |
| C=C[C@H](S/C=C/C(=O)OC)[S@@](C)=O | 0.9 |
| C=C[C@H](S/C=C/C(=O)OC)[S@](C)=O | 0.4 |
| C=C[C@H](S/C=C\C(=O)OC)[S@@](C)=O | 0.1 |
| C=C[C@H](S/C=C\C(=O)OC)[S@](C)=O | 0.0 |

## C12H16N2O6S (±0.9 kcal/mol)

| isomer | enthalpy above the lowest of these (kcal/mol) |
| --- | --- |
| COc1cccc(/N=N/[C@H]2CO[C@@H](S(=O)(=O)CCO)O2)c1 | 56.1 |
| CO[C@H](O)c1c(S(C)(=O)=O)c(C)c(CCO)c2onnc12 | 48.2 |
| COC(=O)[C@H]1N[C@H](S(=O)(=O)Nc2ccc(O)cc2)CCO1 | 0.0 |

## C6H10N2O3 (±0.2 kcal/mol)

| isomer | enthalpy above the lowest of these (kcal/mol) |
| --- | --- |
| CN(C)[C@H]1C(=O)NC(=O)[C@H]1O | 0.5 |
| CN(C)[C@H]1C(=O)NC(=O)[C@@H]1O | 0.0 |